**Computed acidities (gas phase, 298.15 K, from a machine-learned potential, ±0.02 eV)**

**CC(=O)Oc1ccc(S)[nH]1**

ion formed                 atom  deprotonation enthalpy (eV)
CC(=O)Oc1ccc(S)[n-]1       N     14.707
CC(=O)Oc1ccc([S-])[nH]1    S     14.732
[CH2-]C(=O)Oc1ccc(S)[nH]1  C     15.629

**CC(=O)c1ccc(-c2ccccc2)[nH]1**

ion formed                        atom  deprotonation enthalpy (eV)
CC(=O)c1ccc(-c2ccccc2)[n-]1       N     14.725
[CH2-]C(=O)c1ccc(-c2ccccc2)[nH]1  C     15.561

**CC(=O)c1ccc(C(=O)O)[nH]1**

ion formed                     atom  deprotonation enthalpy (eV)
CC(=O)c1ccc(C(=O)O)[n-]1       N     14.432
CC(=O)c1ccc(C(=O)[O-])[nH]1    O     14.434
[CH2-]C(=O)c1ccc(C(=O)O)[nH]1  C     15.347